## Geometry and vibrations of C[C@@H]1C[C@@H]2CCO[C@@]2(NS(=O)(=O)[C@@H]2CCCc3nc[nH]c32)C1, C15H23N3O3S (calculated, gas phase, Å, at the energy minimum)

45
C[C@@H]1C[C@@H]2CCO[C@@]2(NS(=O)(=O)[C@@H]2CCCc3nc[nH]c32)C1 C15H23N3O3S
C 3.98 0.12 1.42
C 3.44 0.61 0.08
C 2.75 2.01 0.19
C 1.60 1.84 -0.77
C 0.29 2.60 -0.93
C -0.56 1.52 -1.63
O 0.10 0.24 -1.46
C 1.10 0.43 -0.48
N 0.54 0.40 0.88
S 0.09 -0.88 1.78
O 1.15 -1.83 1.82
O -0.40 -0.28 2.99
C -1.33 -1.68 1.04
C -0.99 -2.47 -0.23
C -2.24 -2.79 -1.05
C -2.93 -1.52 -1.56
C -3.10 -0.58 -0.42
N -3.97 0.48 -0.36
C -3.78 1.01 0.83
N -2.83 0.34 1.54
C -2.38 -0.68 0.73
C 2.39 -0.37 -0.55
H 4.69 0.84 1.83
H 3.17 -0.01 2.14
H 4.49 -0.84 1.31
H 4.28 0.69 -0.61
H 2.40 2.18 1.21
H 3.43 2.81 -0.07
H 2.03 1.75 -1.78
H 0.38 3.50 -1.54
H -0.14 2.90 0.03
H -0.63 1.69 -2.71
H -1.57 1.45 -1.23
H -0.07 1.18 1.09
H -1.64 -2.35 1.84
H -0.31 -1.89 -0.85
H -0.47 -3.38 0.06
H -2.94 -3.36 -0.43
H -1.96 -3.43 -1.88
H -3.90 -1.76 -2.00
H -2.32 -1.06 -2.34
H -4.31 1.86 1.23
H -2.49 0.54 2.47
H 2.35 -1.32 -0.04
H 2.61 -0.54 -1.61

Harmonic vibrations (cm^-1): 24, 52, 60, 78, 95, 125, 130, 152, 178, 190, 226, 231, 241, 250, 260, 286, 315, 324, 360, 390, 402, 409, 426, 465, 470, 488, 512, 542, 556, 578, 592, 615, 637, 674, 676, 702, 721, 749, 794, 799, 822, 831, 843, 866, 884, 896, 923, 927, 936, 940, 952, 965, 986, 997, 1001, 1026, 1040, 1072, 1074, 1100, 1103, 1109, 1158, 1161, 1162, 1166, 1170, 1173, 1192, 1212, 1218, 1236, 1241, 1242, 1263, 1276, 1281, 1286, 1290, 1297, 1309, 1330, 1344, 1350, 1371, 1372, 1376, 1385, 1387, 1395, 1403, 1418, 1427, 1459, 1479, 1484, 1494, 1498, 1500, 1502, 1507, 1509, 1521, 1523, 1537, 1649, 3020, 3026, 3031, 3034, 3036, 3046, 3051, 3060, 3065, 3076, 3083, 3090, 3095, 3107, 3110, 3113, 3125, 3127, 3132, 3160, 3260, 3568, 3630
Zero-point energy: 241.1 kcal/mol
Entropy at 298.15 K (vibrations below 60 cm^-1 counted as 60): 587.5 J/(mol K)
Rotational constants (GHz): 0.449, 0.240, 0.214